Conformers (calculated, gas phase, atoms numbered as in the SMILES, hydrogens last, ±0.4 kJ/mol):

CSC[C@H]1SCC[C@@H](C(C)=O)C[C@@H]1C[N+](=O)[O-]

| conformer | shape | ΔE (kJ/mol) |
| --- | --- | --- |
| 1 | C1-S2-C3-C4 173°; S2-C3-C4-S5 -76°; C7-C8-C9-C10 -43°; C12-C13-C14-N15 -66°; C13-C14-N15-O16 -88° | 0.0 |
| 2 | C1-S2-C3-C4 -61°; S2-C3-C4-S5 -179°; C7-C8-C9-C10 -147°; C12-C13-C14-N15 65°; C13-C14-N15-O16 -108° | 1.9 |
| 3 | C1-S2-C3-C4 -60°; S2-C3-C4-S5 177°; C7-C8-C9-C10 -82°; C12-C13-C14-N15 172°; C13-C14-N15-O16 128° | 3.2 |
| 4 | C1-S2-C3-C4 -93°; S2-C3-C4-S5 62°; C7-C8-C9-C10 -88°; C12-C13-C14-N15 50°; C13-C14-N15-O16 -106° | 3.5 |
| 5 | C1-S2-C3-C4 163°; S2-C3-C4-S5 69°; C7-C8-C9-C10 -175°; C12-C13-C14-N15 57°; C13-C14-N15-O16 -104° | 10.5 |

COc1ccccc1C#Cc1nsc([Si](C)(C)C)n1

| conformer | shape | ΔE (kJ/mol) |
| --- | --- | --- |
| 1 | C1-O2-C3-C4 0°; S13-C14-Si15-C16 3° | 0.0 |
| 2 | C1-O2-C3-C4 0°; S13-C14-Si15-C16 11° | 0.0 |
| 3 | C1-O2-C3-C4 0°; S13-C14-Si15-C16 -180° | 3.0 |
| 4 | C1-O2-C3-C4 -108°; S13-C14-Si15-C16 -4° | 8.2 |
| 5 | C1-O2-C3-C4 -108°; S13-C14-Si15-C16 3° | 8.4 |

C=C[C@H](CF)N=O

| conformer | shape | ΔE (kJ/mol) |
| --- | --- | --- |
| 1 | C1-C2-C3-C4 -121°; C2-C3-C4-F5 179°; C2-C3-N6-O7 -118° | 0.0 |
| 2 | C1-C2-C3-C4 -126°; C2-C3-C4-F5 177°; C2-C3-N6-O7 89° | 3.8 |
| 3 | C1-C2-C3-C4 -1°; C2-C3-C4-F5 -62°; C2-C3-N6-O7 -1° | 7.0 |
| 4 | C1-C2-C3-C4 -3°; C2-C3-C4-F5 69°; C2-C3-N6-O7 122° | 8.3 |
| 5 | C1-C2-C3-C4 123°; C2-C3-C4-F5 59°; C2-C3-N6-O7 -127° | 10.3 |

C=CO[C@H](/C=C/O)C1CC1

| conformer | shape | ΔE (kJ/mol) |
| --- | --- | --- |
| 1 | C1-C2-O3-C4 -1°; C2-O3-C4-C5 -78°; O3-C4-C5-C6 127°; C5-C6-O7-H17 0°; O3-C4-C8-C9 -152° | 0.0 |
| 2 | C1-C2-O3-C4 -174°; C2-O3-C4-C5 -70°; O3-C4-C5-C6 118°; C5-C6-O7-H17 0°; O3-C4-C8-C9 -34° | 1.8 |
| 3 | C1-C2-O3-C4 -175°; C2-O3-C4-C5 -68°; O3-C4-C5-C6 119°; C5-C6-O7-H17 0°; O3-C4-C8-C9 -150° | 2.3 |
| 4 | C1-C2-O3-C4 8°; C2-O3-C4-C5 -84°; O3-C4-C5-C6 -6°; C5-C6-O7-H17 1°; O3-C4-C8-C9 35° | 5.1 |
| 5 | C1-C2-O3-C4 -160°; C2-O3-C4-C5 -164°; O3-C4-C5-C6 116°; C5-C6-O7-H17 1°; O3-C4-C8-C9 -161° | 5.8 |

C=CO[C@H](/C=C\O)C1CC1

| conformer | shape | ΔE (kJ/mol) |
| --- | --- | --- |
| 1 | C1-C2-O3-C4 6°; C2-O3-C4-C5 -77°; O3-C4-C5-C6 -30°; C5-C6-O7-H17 6°; O3-C4-C8-C9 155° | 0.0 |
| 2 | C1-C2-O3-C4 5°; C2-O3-C4-C5 -77°; O3-C4-C5-C6 -31°; C5-C6-O7-H17 6°; O3-C4-C8-C9 -80° | 2.5 |
| 3 | C1-C2-O3-C4 -178°; C2-O3-C4-C5 -73°; O3-C4-C5-C6 -31°; C5-C6-O7-H17 7°; O3-C4-C8-C9 156° | 2.8 |
| 4 | C1-C2-O3-C4 174°; C2-O3-C4-C5 -72°; O3-C4-C5-C6 -33°; C5-C6-O7-H17 8°; O3-C4-C8-C9 -78° | 5.6 |
| 5 | C1-C2-O3-C4 6°; C2-O3-C4-C5 -78°; O3-C4-C5-C6 -29°; C5-C6-O7-H17 4°; O3-C4-C8-C9 34° | 6.3 |

C#C/C(=C/C=C)C(=O)C=C

| conformer | shape | ΔE (kJ/mol) |
| --- | --- | --- |
| 1 | C3-C4-C5-C6 179°; C2-C3-C7-O8 -159°; C3-C7-C9-C10 -176° | 0.0 |
| 2 | C3-C4-C5-C6 -180°; C2-C3-C7-O8 -180°; C3-C7-C9-C10 -180° | 0.4 |
| 3 | C3-C4-C5-C6 -178°; C2-C3-C7-O8 132°; C3-C7-C9-C10 -16° | 4.5 |
| 4 | C3-C4-C5-C6 -179°; C2-C3-C7-O8 43°; C3-C7-C9-C10 -175° | 12.5 |
| 5 | C3-C4-C5-C6 -180°; C2-C3-C7-O8 -179°; C3-C7-C9-C10 -1° | 16.0 |